**Reaction energies (calculated, gas phase, 298.15 K, machine-learned potential, ±0.03 eV)**

reaction	type	heat of reaction (eV)	Gibbs energy of reaction (eV)
COC(O)(Cc1cccs1)Oc1ccccc1 → COC(=Cc1cccs1)Oc1ccccc1 + O	loss of water	0.823	0.309
Nc1ccc(C(F)F)[nH]1 + O[N+](=O)[O-] → Nc1[nH]c(C(F)F)cc1[N+](=O)[O-] + O	nitration of the aromatic ring with nitric acid	-1.515	-1.421
COP(C)(=O)OCc1ccco1 + ClCl → COP(C)(=O)OCc1occc1Cl + Cl	chlorination of the aromatic ring	-1.083	-1.072
N#CC(N)CC1CO1 + ClCl → N#CC(N)CC1(Cl)CO1 + Cl	chlorination of a saturated carbon	-1.322	-1.298